# Bond strengths (computed, gas phase, 298.15 K, some bonds left out, ±0.5 kcal/mol)

## CN(C)CC(=O)OCCl

bond	radicals formed	bond dissociation enthalpy (kcal/mol)
C-N	methyl radical, [CH3] + C[N]CC(=O)OCCl	79.4
C-N	C[N]C + [CH2]C(=O)OCCl	73.3
C-C	[CH2]N(C)C + O=[C]OCCl	83.8
C-O	CN(C)C[C]=O + [O]CCl	93.5
C-Cl	[CH2]OC(=O)CN(C)C + chlorine atom, [Cl]	81.6
C-H	[CH2]N(C)CC(=O)OCCl + hydrogen atom, [H]	93.0
C-H	CN(C)[CH]C(=O)OCCl + hydrogen atom, [H]	78.8
C-H	CN(C)CC(=O)O[CH]Cl + hydrogen atom, [H]	97.7

## CN(C)CC(=O)OCF

bond	radicals formed	bond dissociation enthalpy (kcal/mol)
C-N	methyl radical, [CH3] + C[N]CC(=O)OCF	80.3
C-N	C[N]C + [CH2]C(=O)OCF	74.3
C-C	[CH2]N(C)C + O=[C]OCF	84.0
C-O	CN(C)C[C]=O + [O]CF	92.5
C-F	[CH2]OC(=O)CN(C)C + fluorine atom, [F]	115.0
C-H	[CH2]N(C)CC(=O)OCF + hydrogen atom, [H]	94.1
C-H	CN(C)[CH]C(=O)OCF + hydrogen atom, [H]	79.8
C-H	CN(C)CC(=O)O[CH]F + hydrogen atom, [H]	101.7